Conformers, calculated (gas phase, atoms numbered as in the SMILES, hydrogens last, ±0.4 kJ/mol)

**CC[C@@H]1CC[C@H](C(N)=O)[C@H](S(C)(=O)=O)C1**

conformer: shape | energy above the lowest (kJ/mol)
- 1: C1-C2-C3-C4 -174°; C5-C6-C7-N8 129°; C6-C7-N8-H27 174°; C6-C10-S11-C12 -85°; C2 on C3 equatorial; C7 on C6 axial; S11 on C10 equatorial | 0.00
- 2: C1-C2-C3-C4 65°; C5-C6-C7-N8 130°; C6-C7-N8-H27 22°; C6-C10-S11-C12 -86°; C2 on C3 equatorial; C7 on C6 axial; S11 on C10 equatorial | 3.06
- 3: C1-C2-C3-C4 -62°; C5-C6-C7-N8 142°; C6-C7-N8-H27 21°; C6-C10-S11-C12 157°; C2 on C3 equatorial; C7 on C6 axial; S11 on C10 equatorial; hydrogen bond N8-H···O14 2.25 Å | 3.99
- 4: C1-C2-C3-C4 64°; C5-C6-C7-N8 141°; C6-C7-N8-H27 168°; C6-C10-S11-C12 157°; C2 on C3 equatorial; C7 on C6 axial; S11 on C10 equatorial; hydrogen bond N8-H···O14 2.26 Å | 6.82

**CC[C@@H]1CC[C@@H](C2CC2)[C@@H](CC)C1**

- 1: C1-C2-C3-C4 -63°; C5-C6-C7-C8 -89°; C6-C10-C11-C12 -179°; C2 on C3 equatorial; C7 on C6 equatorial; C11 on C10 axial | 0.00
- 2: C1-C2-C3-C4 -174°; C5-C6-C7-C8 -143°; C6-C10-C11-C12 -168°; C2 on C3 axial; C7 on C6 axial; C11 on C10 equatorial | 6.24
- 3: C1-C2-C3-C4 -61°; C5-C6-C7-C8 -143°; C6-C10-C11-C12 -67°; C2 on C3 axial; C7 on C6 axial; C11 on C10 equatorial | 6.34
- 4: C1-C2-C3-C4 -174°; C5-C6-C7-C8 24°; C6-C10-C11-C12 -176°; C2 on C3 equatorial; C7 on C6 equatorial; C11 on C10 axial | 6.42
- 5: C1-C2-C3-C4 63°; C5-C6-C7-C8 -85°; C6-C10-C11-C12 -97°; C2 on C3 equatorial; C7 on C6 equatorial; C11 on C10 axial | 8.20

**CC[C@@H]1CC[C@@H](C2CC2)[C@H](CC)C1**

- 1: C1-C2-C3-C4 -62°; C5-C6-C7-C8 -144°; C6-C10-C11-C12 176°; C2 on C3 equatorial; C7 on C6 equatorial; C11 on C10 equatorial | 0.00
- 2: C1-C2-C3-C4 -172°; C5-C6-C7-C8 -73°; C6-C10-C11-C12 176°; C2 on C3 equatorial; C7 on C6 equatorial; C11 on C10 equatorial | 0.04
- 3: C1-C2-C3-C4 63°; C5-C6-C7-C8 -73°; C6-C10-C11-C12 176°; C2 on C3 equatorial; C7 on C6 equatorial; C11 on C10 equatorial | 3.56
- 4: C1-C2-C3-C4 -63°; C5-C6-C7-C8 -73°; C6-C10-C11-C12 92°; C2 on C3 equatorial; C7 on C6 equatorial; C11 on C10 equatorial | 5.46
- 5: C1-C2-C3-C4 -173°; C5-C6-C7-C8 -74°; C6-C10-C11-C12 92°; C2 on C3 equatorial; C7 on C6 equatorial; C11 on C10 equatorial | 5.55

**CC[C@@H]1CC[C@H](C2CC2)[C@@H](CC)C1**

- 1: C1-C2-C3-C4 -176°; C5-C6-C7-C8 72°; C6-C10-C11-C12 -91°; C2 on C3 axial; C7 on C6 equatorial; C11 on C10 equatorial | 0.00
- 2: C1-C2-C3-C4 -61°; C5-C6-C7-C8 -59°; C6-C10-C11-C12 -177°; C2 on C3 axial; C7 on C6 equatorial; C11 on C10 equatorial | 1.67
- 3: C1-C2-C3-C4 -175°; C5-C6-C7-C8 -49°; C6-C10-C11-C12 -97°; C2 on C3 axial; C7 on C6 equatorial; C11 on C10 equatorial | 6.97
- 4: C1-C2-C3-C4 -178°; C5-C6-C7-C8 145°; C6-C10-C11-C12 -178° | 10.40
- 5: C1-C2-C3-C4 -69°; C5-C6-C7-C8 145°; C6-C10-C11-C12 -178° | 11.32

**CC[C@@H]1CC[C@H](C2CC2)[C@H](CC)C1**

- 1: C1-C2-C3-C4 -63°; C5-C6-C7-C8 142°; C6-C10-C11-C12 66°; C2 on C3 equatorial; C7 on C6 axial; C11 on C10 equatorial | 0.00
- 2: C1-C2-C3-C4 -174°; C5-C6-C7-C8 141°; C6-C10-C11-C12 66°; C2 on C3 equatorial; C7 on C6 axial; C11 on C10 equatorial | 0.02
- 3: C1-C2-C3-C4 -174°; C5-C6-C7-C8 73°; C6-C10-C11-C12 169°; C2 on C3 equatorial; C7 on C6 axial; C11 on C10 equatorial | 0.41
- 4: C1-C2-C3-C4 -63°; C5-C6-C7-C8 144°; C6-C10-C11-C12 167°; C2 on C3 equatorial; C7 on C6 axial; C11 on C10 equatorial | 0.41
- 5: C1-C2-C3-C4 62°; C5-C6-C7-C8 145°; C6-C10-C11-C12 168°; C2 on C3 equatorial; C7 on C6 axial; C11 on C10 equatorial | 3.72

**CC[C@@H]1CC[C@@H](C=O)[C@@H](N(C)C)C1**

- 1: C1-C2-C3-C4 -172°; C5-C6-C7-O8 -177°; C6-C9-N10-C11 -60°; C2 on C3 equatorial; C7 on C6 equatorial; N10 on C9 axial | 0.00
- 2: C1-C2-C3-C4 -62°; C5-C6-C7-O8 -179°; C6-C9-N10-C11 -59°; C2 on C3 equatorial; C7 on C6 equatorial; N10 on C9 axial | 0.36
- 3: C1-C2-C3-C4 -180°; C5-C6-C7-O8 -12°; C6-C9-N10-C11 178°; C2 on C3 axial; C7 on C6 axial; N10 on C9 equatorial | 0.49
- 4: C1-C2-C3-C4 -66°; C5-C6-C7-O8 -11°; C6-C9-N10-C11 177°; C2 on C3 axial; C7 on C6 axial; N10 on C9 equatorial | 1.00
- 5: C1-C2-C3-C4 -175°; C5-C6-C7-O8 -99°; C6-C9-N10-C11 176°; C2 on C3 axial; C7 on C6 axial; N10 on C9 equatorial | 1.55